**Computed tautomeric equilibria (isolated molecules, 298.15 K, machine-learned potential, ±0.3 kcal/mol)**

| tautomer A | tautomer B | ΔH (A to B) (kcal/mol) | ΔG (A to B) (kcal/mol) |
| --- | --- | --- | --- |
| C=C(O)NCCCSC | CSCCCNC(C)=O | -26.3 | -26.3 |
| CSCCCN=C(C)O | CSCCCNC(C)=O | -12.6 | -13.1 |
| NCCC(N)=O | N=C(O)CCN | 11.3 | 11.9 |
| NCC=C(N)O | N=C(O)CCN | -8.8 | -8.7 |